# Calculated conformers of C=C[C@H]1COC(=O)[C@@H]1C(C)=O (gas phase, atoms numbered as in the SMILES, hydrogens last, machine-learned potential, ±0.004 eV)

{"conformer": "1", "shape": "C1-C2-C3-C4 126°; C6-C8-C9-C10 75°", "relative_energy_ev": 0.000}
{"conformer": "2", "shape": "C1-C2-C3-C4 125°; C6-C8-C9-C10 77°", "relative_energy_ev": 0.014}
{"conformer": "3", "shape": "C1-C2-C3-C4 -13°; C6-C8-C9-C10 76°", "relative_energy_ev": 0.034}
{"conformer": "4", "shape": "C1-C2-C3-C4 -102°; C6-C8-C9-C10 76°", "relative_energy_ev": 0.036}